## Conformers of O=S(=O)(Cc1ccccc1)NCC(F)(F)F (calculated, isolated molecules, atoms numbered as in the SMILES, hydrogens last, from a machine-learned potential, ±0.1 kcal/mol)

{"conformer": "1", "shape": "O1-S2-C4-C5 -55°; S2-C4-C5-C6 78°; O1-S2-N11-C12 -145°; S2-N11-C12-C13 -108°; N11-C12-C13-F14 62°", "energy_above_the_lowest_kcal_per_mol": 0.00}
{"conformer": "2", "shape": "O1-S2-C4-C5 169°; S2-C4-C5-C6 -100°; O1-S2-N11-C12 147°; S2-N11-C12-C13 169°; N11-C12-C13-F14 176°", "energy_above_the_lowest_kcal_per_mol": 0.21}
{"conformer": "3", "shape": "O1-S2-C4-C5 -167°; S2-C4-C5-C6 100°; O1-S2-N11-C12 -151°; S2-N11-C12-C13 106°; N11-C12-C13-F14 175°", "energy_above_the_lowest_kcal_per_mol": 0.80}
{"conformer": "4", "shape": "O1-S2-C4-C5 -167°; S2-C4-C5-C6 -74°; O1-S2-N11-C12 43°; S2-N11-C12-C13 -149°; N11-C12-C13-F14 -177°", "energy_above_the_lowest_kcal_per_mol": 1.48}